**Calculated deprotonation enthalpies of C#Cc1cccc(C(=O)CS)c1 (isolated molecules, 298.15 K, from a machine-learned potential, ±0.5 kcal/mol)**

{"ion_formed": "C#Cc1cccc(C(=O)C[S-])c1", "atom": "S", "deprotonation_enthalpy_kcal_per_mol": 339.0}
{"ion_formed": "C#Cc1cccc(C(=O)[CH-]S)c1", "atom": "C", "deprotonation_enthalpy_kcal_per_mol": 345.8}
{"ion_formed": "[C-]#Cc1cccc(C(=O)CS)c1", "atom": "C", "deprotonation_enthalpy_kcal_per_mol": 362.6}